Calculated reaction energies (gas phase, 298.15 K, machine-learned potential, ±0.02 eV):

| reaction | type | reaction enthalpy (eV) | Gibbs energy of reaction (eV) |
| --- | --- | --- | --- |
| CC(C)CCCC1CC1 + methane (C) ⇌ ethane (CC) + CCCCCC1CC1 | exchange of groups with methane | 0.172 | 0.117 |
| CC(C)CCCC1CC1 + hydrogen ([H][H]) ⇌ CCCCCCC(C)C | opening of the three-membered ring with hydrogen | -1.538 | -1.203 |
| CC(C)CCCC1CC1 + methane (C) ⇌ propane (CCC) + CCCCC1CC1 | exchange of groups with methane | 0.174 | 0.089 |
| CC(C)CCCC1CC1 + hydrogen ([H][H]) ⇌ CC(C)CCCC(C)C | opening of the three-membered ring with hydrogen | -1.618 | -1.253 |
| CC(C)CCCCN + chlorine (ClCl) ⇌ CC(C)(Cl)CCCCN + hydrogen chloride (Cl) | chlorination of a saturated carbon | -1.468 | -1.412 |
| CC(C)CCCCN + methane (C) ⇌ CCCCC(C)C + methylamine (CN) | exchange of groups with methane | 0.192 | 0.113 |
| CC(C)CCCCN + methane (C) ⇌ isobutane (CC(C)C) + CCCCN | exchange of groups with methane | 0.095 | 0.044 |
| CC(C)CCCCN + chlorine (ClCl) ⇌ CC(C)C(Cl)CCCN + hydrogen chloride (Cl) | chlorination of a saturated carbon | -1.406 | -1.339 |
| CC(C)CCCS + methane (C) ⇌ ethane (CC) + CCCCCS | exchange of groups with methane | 0.172 | 0.125 |
| CC(C)CCCS + chlorine (ClCl) ⇌ CC(C)C(Cl)CCS + hydrogen chloride (Cl) | chlorination of a saturated carbon | -1.403 | -1.341 |
| CC(C)CCCS + chlorine (ClCl) ⇌ CC(CCl)CCCS + hydrogen chloride (Cl) | chlorination of a saturated carbon | -1.259 | -1.222 |